Electron affinities of radicals, calculated (gas phase, 298.15 K, from a machine-learned potential, ±2 kJ/mol)

radical	anion	electron affinity (kJ/mol)
[C]#CCCc1cccc(F)c1	[C-]#CCCc1cccc(F)c1	301
[C]#CCCc1cccc(N(C)C)c1	[C-]#CCCc1cccc(N(C)C)c1	301
[C]#CCCc1cccc(OC)c1	[C-]#CCCc1cccc(OC)c1	309
[C]#CCCc1cccc(SC)c1	[C-]#CCCc1cccc(SC)c1	314